## Geometry and vibrations, computed (isolated molecules, Å, at the energy minimum)

### N[C@@H](CO)[C@@H]1C[C@H]1F, C5H10FNO

18
C5H10FNO
N -0.2132 1.0919 1.5408
C -0.3541 0.4833 0.2167
C -0.2030 1.5947 -0.8099
O -1.1263 2.6325 -0.5742
C 0.6011 -0.6476 -0.0602
C 0.2472 -1.7116 -1.0837
C 0.2584 -2.0275 0.3692
F 1.2741 -2.8195 0.8290
H -0.5012 0.4485 2.2654
H 0.7600 1.3132 1.7178
H -1.3796 0.1096 0.1466
H -0.3847 1.2091 -1.8116
H 0.8288 1.9703 -0.7759
H -1.1452 2.7391 0.3840
H 1.6547 -0.4027 0.0038
H -0.7078 -1.6443 -1.5840
H 1.0570 -2.1192 -1.6683
H -0.6663 -2.2197 0.8946

Frequencies (harmonic, cm-1): 69, 116, 131, 221, 264, 285, 322, 393, 459, 476, 528, 559, 818, 842, 886, 905, 944, 1000, 1006, 1049, 1083, 1100, 1108, 1143, 1162, 1190, 1202, 1235, 1270, 1296, 1360, 1380, 1409, 1439, 1452, 1504, 1517, 1658, 2974, 3040, 3102, 3148, 3155, 3180, 3246, 3492, 3584, 3759
Zero-point energy: 4.182 eV
Entropy at 298.15 K (vibrations below 60 cm^-1 counted as 60): 380.2 J/(mol K)
Rotational constants (GHz): 4.686, 1.017, 0.891

### N[C@@H](CO)[C@H]1C[C@@H]1F, C5H10FNO

18
C5H10FNO
N -1.0456 1.5820 0.0095
C -0.6103 0.1835 0.0082
C -1.2738 -0.4950 -1.1798
O -2.6748 -0.3543 -1.1282
C 0.8838 -0.0074 -0.0178
C 1.6893 0.1012 1.2639
C 1.4917 -1.2146 0.5986
F 2.5736 -1.7685 -0.0271
H -0.8024 2.0315 0.8817
H -0.5653 2.0913 -0.7235
H -1.0126 -0.2719 0.9173
H -1.0481 -1.5601 -1.1811
H -0.8690 -0.0652 -2.1061
H -2.8271 0.5532 -0.8402
H 1.3898 0.3466 -0.9083
H 1.1613 0.2846 2.1889
H 2.6760 0.5314 1.1925
H 0.8636 -1.9681 1.0515

Frequencies (harmonic, cm-1): 73, 109, 128, 224, 262, 288, 326, 388, 456, 475, 525, 552, 818, 832, 903, 916, 941, 996, 999, 1054, 1085, 1095, 1109, 1143, 1160, 1189, 1203, 1235, 1272, 1297, 1358, 1379, 1415, 1438, 1453, 1504, 1517, 1658, 2976, 3042, 3101, 3144, 3154, 3184, 3244, 3492, 3584, 3763
Zero-point energy: 4.182 eV
Entropy at 298.15 K (vibrations below 60 cm^-1 counted as 60): 380.8 J/(mol K)
Rotational constants (GHz): 3.813, 1.099, 0.916

### N[C@@H](CO)[C@H]1C[C@H]1F, C5H10FNO

18
C5H10FNO
N 1.6740 -0.6483 -0.4800
C 0.2138 -0.5287 -0.3855
C -0.2962 -1.7797 0.3187
O 0.3232 -1.9446 1.5768
C -0.1175 0.7085 0.4018
C -0.1490 2.0484 -0.3141
C -1.4060 1.4117 0.1644
F -2.2482 0.9007 -0.7890
H 2.0823 0.2383 -0.7437
H 1.9295 -1.3195 -1.1931
H -0.2733 -0.4645 -1.3637
H -1.3690 -1.7032 0.4863
H -0.1118 -2.6509 -0.3209
H 1.2554 -1.7505 1.4248
H 0.2372 0.6988 1.4230
H 0.2105 2.9334 0.1873
H 0.0037 2.0195 -1.3839
H -1.9585 1.8305 0.9908

Frequencies (harmonic, cm-1): 53, 134, 150, 210, 268, 289, 360, 369, 447, 531, 613, 670, 766, 829, 847, 907, 930, 976, 1019, 1044, 1065, 1089, 1094, 1137, 1159, 1182, 1209, 1236, 1283, 1329, 1352, 1378, 1405, 1441, 1462, 1501, 1518, 1650, 2992, 3021, 3106, 3143, 3180, 3203, 3240, 3502, 3590, 3759
Zero-point energy: 4.193 eV
Entropy at 298.15 K (vibrations below 60 cm^-1 counted as 60): 376.7 J/(mol K)
Rotational constants (GHz): 3.174, 1.378, 1.183